## Conformers of COc1ccc(CC[C@H](Cl)CC(=O)O)cc1, calculated (gas phase, atoms numbered as in the SMILES, hydrogens last, ±0.4 kJ/mol)

conformer	shape	energy above the lowest (kJ/mol)
1	C1-O2-C3-C4 -2°; C5-C6-C7-C8 115°; C6-C7-C8-C9 -55°; C7-C8-C9-Cl10 -62°; C8-C9-C11-C12 -70°	0.00
2	C1-O2-C3-C4 180°; C5-C6-C7-C8 108°; C6-C7-C8-C9 -56°; C7-C8-C9-Cl10 -63°; C8-C9-C11-C12 -70°	0.13
3	C1-O2-C3-C4 180°; C5-C6-C7-C8 85°; C6-C7-C8-C9 -178°; C7-C8-C9-Cl10 -66°; C8-C9-C11-C12 -71°	2.34
4	C1-O2-C3-C4 0°; C5-C6-C7-C8 -88°; C6-C7-C8-C9 -176°; C7-C8-C9-Cl10 68°; C8-C9-C11-C12 -65°	5.95
5	C1-O2-C3-C4 0°; C5-C6-C7-C8 -88°; C6-C7-C8-C9 -177°; C7-C8-C9-Cl10 -63°; C8-C9-C11-C12 -179°	6.26